# Isomers, calculated (isolated molecules, 298.15 K)

## C11H15NO (±1 kJ/mol)

isomer: relative enthalpy (kJ/mol)
CC(C)/C(Cc1ccccc1)=N/O: 0.0
CC(C)/C(Cc1ccccc1)=N\O: 0.1

## C9H14OS (±2 kJ/mol)

C=CCCSC(=O)CCC=C: 0.0
C#CCCOC(=S)CC(C)C: 91.5

## C8H7BrO2 (±2 kJ/mol)

O=C(O)Cc1cccc(Br)c1: 0.0
O=C(O)Cc1ccc(Br)cc1: 0.2
O=C(OCBr)c1ccccc1: 37.0
CC(=O)Oc1cccc(Br)c1: 38.5
CC(=O)Oc1ccccc1Br: 39.2
O=C(CBr)c1cccc(O)c1: 63.5

## C9H8ClNO2 (±1 kJ/mol)

O=C(O)C/N=C/c1ccc(Cl)cc1: 0.0
O=C(O)C/N=C\c1ccc(Cl)cc1: 17.8